Effects of one substituent (computed, isolated molecules, 298.15 K, ±2 kJ/mol):

Bond dissociation enthalpy:

substituent	molecule	product	bond dissociation enthalpy (kJ/mol)
ethynyl	C#CCN(C)C(=O)C[N+](=O)[O-]	C#C[CH]N(C)C(=O)C[N+](=O)[O-] + [H]	346
formyl	CN(CC=O)C(=O)C[N+](=O)[O-]	CN([CH]C=O)C(=O)C[N+](=O)[O-] + [H]	349
vinyl	C=CCN(C)C(=O)C[N+](=O)[O-]	C=C[CH]N(C)C(=O)C[N+](=O)[O-] + [H]	351
cyano	CN(CC#N)C(=O)C[N+](=O)[O-]	CN([CH]C#N)C(=O)C[N+](=O)[O-] + [H]	355
4-aminophenyl	CN(Cc1ccc(N)cc1)C(=O)C[N+](=O)[O-]	CN([CH]c1ccc(N)cc1)C(=O)C[N+](=O)[O-] + [H]	357
acetyl	CC(=O)CN(C)C(=O)C[N+](=O)[O-]	CC(=O)[CH]N(C)C(=O)C[N+](=O)[O-] + [H]	361
phenyl	CN(Cc1ccccc1)C(=O)C[N+](=O)[O-]	CN([CH]c1ccccc1)C(=O)C[N+](=O)[O-] + [H]	363
methoxycarbonyl	COC(=O)CN(C)C(=O)C[N+](=O)[O-]	COC(=O)[CH]N(C)C(=O)C[N+](=O)[O-] + [H]	369
carboxy	CN(CC(=O)O)C(=O)C[N+](=O)[O-]	CN([CH]C(=O)O)C(=O)C[N+](=O)[O-] + [H]	371
amino	CN(CN)C(=O)C[N+](=O)[O-]	CN([CH]N)C(=O)C[N+](=O)[O-] + [H]	380
dimethylamino	CN(C)CN(C)C(=O)C[N+](=O)[O-]	CN(C)[CH]N(C)C(=O)C[N+](=O)[O-] + [H]	381
carbamoyl	CN(CC(N)=O)C(=O)C[N+](=O)[O-]	CN([CH]C(N)=O)C(=O)C[N+](=O)[O-] + [H]	381
acetamido	CC(=O)NCN(C)C(=O)C[N+](=O)[O-]	CC(=O)N[CH]N(C)C(=O)C[N+](=O)[O-] + [H]	388
isopropyl	CC(C)CN(C)C(=O)C[N+](=O)[O-]	CC(C)[CH]N(C)C(=O)C[N+](=O)[O-] + [H]	389
methylthio	CSCN(C)C(=O)C[N+](=O)[O-]	CS[CH]N(C)C(=O)C[N+](=O)[O-] + [H]	389
hydroxy	CN(CO)C(=O)C[N+](=O)[O-]	CN([CH]O)C(=O)C[N+](=O)[O-] + [H]	392
H	CN(C)C(=O)C[N+](=O)[O-]	[CH2]N(C)C(=O)C[N+](=O)[O-] + [H]	392
mercapto	CN(CS)C(=O)C[N+](=O)[O-]	CN([CH]S)C(=O)C[N+](=O)[O-] + [H]	393
hydroxymethyl	CN(CCO)C(=O)C[N+](=O)[O-]	CN([CH]CO)C(=O)C[N+](=O)[O-] + [H]	394
cyclobutyl	CN(CC1CCC1)C(=O)C[N+](=O)[O-]	CN([CH]C1CCC1)C(=O)C[N+](=O)[O-] + [H]	395
methoxy	COCN(C)C(=O)C[N+](=O)[O-]	CO[CH]N(C)C(=O)C[N+](=O)[O-] + [H]	395
cyclopropyl	CN(CC1CC1)C(=O)C[N+](=O)[O-]	CN([CH]C1CC1)C(=O)C[N+](=O)[O-] + [H]	396
nitro	CN(C[N+](=O)[O-])C(=O)C[N+](=O)[O-]	CN([CH][N+](=O)[O-])C(=O)C[N+](=O)[O-] + [H]	397
ethyl	CCCN(C)C(=O)C[N+](=O)[O-]	CC[CH]N(C)C(=O)C[N+](=O)[O-] + [H]	398
benzyl	CN(CCc1ccccc1)C(=O)C[N+](=O)[O-]	CN([CH]Cc1ccccc1)C(=O)C[N+](=O)[O-] + [H]	398
aminomethyl	CN(CCN)C(=O)C[N+](=O)[O-]	CN([CH]CN)C(=O)C[N+](=O)[O-] + [H]	401
propargyl	C#CCCN(C)C(=O)C[N+](=O)[O-]	C#CC[CH]N(C)C(=O)C[N+](=O)[O-] + [H]	401
chloro	CN(CCl)C(=O)C[N+](=O)[O-]	CN([CH]Cl)C(=O)C[N+](=O)[O-] + [H]	401
methyl	CCN(C)C(=O)C[N+](=O)[O-]	C[CH]N(C)C(=O)C[N+](=O)[O-] + [H]	402
trifluoromethyl	CN(CC(F)(F)F)C(=O)C[N+](=O)[O-]	CN([CH]C(F)(F)F)C(=O)C[N+](=O)[O-] + [H]	405
tert-butyl	CN(CC(C)(C)C)C(=O)C[N+](=O)[O-]	CN([CH]C(C)(C)C)C(=O)C[N+](=O)[O-] + [H]	406
bromo	CN(CBr)C(=O)C[N+](=O)[O-]	CN([CH]Br)C(=O)C[N+](=O)[O-] + [H]	407
acetoxy	CC(=O)OCN(C)C(=O)C[N+](=O)[O-]	CC(=O)O[CH]N(C)C(=O)C[N+](=O)[O-] + [H]	409
methylsulfonyl	CN(CS(C)(=O)=O)C(=O)C[N+](=O)[O-]	CN([CH]S(C)(=O)=O)C(=O)C[N+](=O)[O-] + [H]	413
fluoro	CN(CF)C(=O)C[N+](=O)[O-]	CN([CH]F)C(=O)C[N+](=O)[O-] + [H]	414

substituent	molecule	product	bond dissociation enthalpy (kJ/mol)
hydroperoxy	COC(=O)CC(O)COO	COC(=O)C[CH]COO + [OH]	395
bromo	COC(=O)CC(O)CBr	COC(=O)C[CH]CBr + [OH]	396
methylsulfonyl	COC(=O)CC(O)CS(C)(=O)=O	COC(=O)C[CH]CS(C)(=O)=O + [OH]	399
methylthio	COC(=O)CC(O)CSC	COC(=O)C[CH]CSC + [OH]	403
tert-butyl	COC(=O)CC(O)CC(C)(C)C	COC(=O)C[CH]CC(C)(C)C + [OH]	404
chloro	COC(=O)CC(O)CCl	COC(=O)C[CH]CCl + [OH]	405
nitro	COC(=O)CC(O)C[N+](=O)[O-]	COC(=O)C[CH]C[N+](=O)[O-] + [OH]	406
mercapto	COC(=O)CC(O)CS	COC(=O)C[CH]CS + [OH]	406
trifluoromethyl	COC(=O)CC(O)CC(F)(F)F	COC(=O)C[CH]CC(F)(F)F + [OH]	407
methyl	CCC(O)CC(=O)OC	CC[CH]CC(=O)OC + [OH]	408
dimethylamino	COC(=O)CC(O)CN(C)C	COC(=O)C[CH]CN(C)C + [OH]	408
hydroxymethyl	COC(=O)CC(O)CCO	COC(=O)C[CH]CCO + [OH]	409
acetyl	COC(=O)CC(O)CC(C)=O	COC(=O)C[CH]CC(C)=O + [OH]	410
fluoro	COC(=O)CC(O)CF	COC(=O)C[CH]CF + [OH]	410
carbamoyl	COC(=O)CC(O)CC(N)=O	COC(=O)C[CH]CC(N)=O + [OH]	411
acetoxy	COC(=O)CC(O)COC(C)=O	COC(=O)C[CH]COC(C)=O + [OH]	411
isopropyl	COC(=O)CC(O)CC(C)C	COC(=O)C[CH]CC(C)C + [OH]	411
H	COC(=O)CC(C)O	C[CH]CC(=O)OC + [OH]	411
formyl	COC(=O)CC(O)CC=O	COC(=O)C[CH]CC=O + [OH]	411
cyano	COC(=O)CC(O)CC#N	COC(=O)C[CH]CC#N + [OH]	411
cyclopropyl	COC(=O)CC(O)CC1CC1	COC(=O)C[CH]CC1CC1 + [OH]	411
benzyl	COC(=O)CC(O)CCc1ccccc1	COC(=O)C[CH]CCc1ccccc1 + [OH]	412
hydroxy	COC(=O)CC(O)CO	COC(=O)C[CH]CO + [OH]	412
nitrosooxy	COC(=O)CC(O)CON=O	COC(=O)C[CH]CON=O + [OH]	412
phenyl	COC(=O)CC(O)Cc1ccccc1	COC(=O)C[CH]Cc1ccccc1 + [OH]	412
vinyl	C=CCC(O)CC(=O)OC	C=CC[CH]CC(=O)OC + [OH]	412
methoxycarbonyl	COC(=O)CC(O)CC(=O)OC	COC(=O)C[CH]CC(=O)OC + [OH]	412
dimethylphosphoryl	COC(=O)CC(O)CP(C)(C)=O	COC(=O)C[CH]CP(C)(C)=O + [OH]	412
methoxy	COCC(O)CC(=O)OC	COC[CH]CC(=O)OC + [OH]	413
carboxy	COC(=O)CC(O)CC(=O)O	COC(=O)C[CH]CC(=O)O + [OH]	413
ethyl	CCCC(O)CC(=O)OC	CCC[CH]CC(=O)OC + [OH]	413
acetamido	COC(=O)CC(O)CNC(C)=O	COC(=O)C[CH]CNC(C)=O + [OH]	415
aminomethyl	COC(=O)CC(O)CCN	COC(=O)C[CH]CCN + [OH]	416
ethynyl	C#CCC(O)CC(=O)OC	C#CC[CH]CC(=O)OC + [OH]	416
amino	COC(=O)CC(O)CN	COC(=O)C[CH]CN + [OH]	416

Deprotonation enthalpy:

substituent	molecule	product	deprotonation enthalpy (kJ/mol)
hydroperoxy	O=C(COO)CC1CC1	O=C([CH-]C1CC1)COO	1456
methylsulfonyl	CS(=O)(=O)CC(=O)CC1CC1	CS(=O)(=O)CC(=O)[CH-]C1CC1	1456
nitro	O=C(CC1CC1)C[N+](=O)[O-]	O=C([CH-]C1CC1)C[N+](=O)[O-]	1457
carbamoyl	NC(=O)CC(=O)CC1CC1	NC(=O)CC(=O)[CH-]C1CC1	1460
cyano	N#CCC(=O)CC1CC1	N#CCC(=O)[CH-]C1CC1	1469
acetamido	CC(=O)NCC(=O)CC1CC1	CC(=O)NCC(=O)[CH-]C1CC1	1476
azido	[N-]=[N+]=NCC(=O)CC1CC1	[N-]=[N+]=NCC(=O)[CH-]C1CC1	1478
formyl	O=CCC(=O)CC1CC1	O=CCC(=O)[CH-]C1CC1	1480
hydroxymethyl	O=C(CCO)CC1CC1	O=C([CH-]C1CC1)CCO	1483
bromo	O=C(CBr)CC1CC1	O=C([CH-]C1CC1)CBr	1484
trifluoromethyl	O=C(CC1CC1)CC(F)(F)F	O=C([CH-]C1CC1)CC(F)(F)F	1485
acetyl	CC(=O)CC(=O)CC1CC1	CC(=O)CC(=O)[CH-]C1CC1	1486
mercapto	O=C(CS)CC1CC1	O=C([CH-]C1CC1)CS	1486
dimethoxyphosphoryl	COP(=O)(CC(=O)CC1CC1)OC	COP(=O)(CC(=O)[CH-]C1CC1)OC	1488
chloro	O=C(CCl)CC1CC1	O=C([CH-]C1CC1)CCl	1488
hydroxy	O=C(CO)CC1CC1	O=C([CH-]C1CC1)CO	1490
acetoxy	CC(=O)OCC(=O)CC1CC1	CC(=O)OCC(=O)[CH-]C1CC1	1495
fluoro	O=C(CF)CC1CC1	O=C([CH-]C1CC1)CF	1499
methoxycarbonyl	COC(=O)CC(=O)CC1CC1	COC(=O)CC(=O)[CH-]C1CC1	1499
ethynyl	C#CCC(=O)CC1CC1	C#CCC(=O)[CH-]C1CC1	1503
methylthio	CSCC(=O)CC1CC1	CSCC(=O)[CH-]C1CC1	1506
benzyl	O=C(CCc1ccccc1)CC1CC1	O=C([CH-]C1CC1)CCc1ccccc1	1506
phenyl	O=C(Cc1ccccc1)CC1CC1	O=C([CH-]C1CC1)Cc1ccccc1	1507
4-methoxyphenyl	COc1ccc(CC(=O)CC2CC2)cc1	COc1ccc(CC(=O)[CH-]C2CC2)cc1	1510
amino	NCC(=O)CC1CC1	NCC(=O)[CH-]C1CC1	1510
methoxy	COCC(=O)CC1CC1	COCC(=O)[CH-]C1CC1	1511
vinyl	C=CCC(=O)CC1CC1	C=CCC(=O)[CH-]C1CC1	1512
aminomethyl	NCCC(=O)CC1CC1	NCCC(=O)[CH-]C1CC1	1513
tert-butyl	CC(C)(C)CC(=O)CC1CC1	CC(C)(C)CC(=O)[CH-]C1CC1	1513
dimethylamino	CN(C)CC(=O)CC1CC1	CN(C)CC(=O)[CH-]C1CC1	1516
propynyl	CC#CCC(=O)CC1CC1	CC#CCC(=O)[CH-]C1CC1	1517
isopropyl	CC(C)CC(=O)CC1CC1	CC(C)CC(=O)[CH-]C1CC1	1518
ethyl	CCCC(=O)CC1CC1	CCCC(=O)[CH-]C1CC1	1524
methyl	CCC(=O)CC1CC1	CCC(=O)[CH-]C1CC1	1526
H	(2-oxopropyl)cyclopropane (CC(=O)CC1CC1)	CC(=O)[CH-]C1CC1	1529